Electron affinities of radicals (computed, isolated molecules, 298.15 K, machine-learned potential, ±2 kJ/mol):

radical	anion	electron affinity (kJ/mol)
[NH]C(CC1CC1)CC(F)(F)F	[NH-]C(CC1CC1)CC(F)(F)F	127.0